## Calculated isomers (isolated molecules, 298.15 K)

### C13H25FN6S (±0.3 kcal/mol)

| isomer | ΔH relative to the lowest isomer listed (kcal/mol) |
| --- | --- |
| CC(C)CN(c1c(CNN)nsc1N(C)CF)[C@@H]1C[C@H]1N | 0.0 |
| CC(C)CN(c1c(CNN)nsc1N(C)CF)[C@@H]1C[C@@H]1N | 4.0 |

### C5H9F3N2S (±0.5 kcal/mol)

| isomer | ΔH relative to the lowest isomer listed (kcal/mol) |
| --- | --- |
| CC(C)NC(=S)NC(F)(F)F | 0.0 |
| FC(F)(F)N1CCN(S)CC1 | 23.3 |

### C10H17P (±0.5 kcal/mol)

| isomer | ΔH relative to the lowest isomer listed (kcal/mol) |
| --- | --- |
| C=C[C@@H]1CCC=C[C@H]1P(C)C | 0.0 |
| CP(C)[C@@H]1CCC=C1C1CC1 | 7.4 |
| CP(C)C1=CCC[C@@H]1C1CC1 | 7.6 |
| CC/C=C/C=C/C=C/P(C)C | 7.8 |
| CC#C[C@@H]1CC[C@@H](P(C)C)C1 | 12.6 |
| C=C(C)/C=C/[C@@H]1C[C@@H]1P(C)C | 16.2 |
| C=C(/C=C/P(C)C)C1CCC1 | 18.3 |
| C=C(C)/C=C(\C1CC1)P(C)C | 22.7 |
| C=CC/C(=C\P(C)C)C1CC1 | 23.7 |
| CP(C)[C@@H]1C[C@H]1/C=C\C1CC1 | 28.8 |
| CP(C)CC=C=CC1CCC1 | 33.4 |
| CP(C)[C@H]1[C@@H]2[C@@H](C3CCC3)[C@@H]21 | 47.3 |

### C4H4BrFO2 (±0.18 kcal/mol)

| isomer | ΔH relative to the lowest isomer listed (kcal/mol) |
| --- | --- |
| O=C(/C=C/F)OCBr | 0.0 |
| O=C(/C=C\F)OCBr | 2.9 |